Bonds broken and formed (calculated, isolated molecules, 298.15 K, bond dissociation enthalpies in kJ/mol, machine-learned potential, ±2 kJ/mol):

CS(=O)(=O)c1cscc1C1CC1 + OO → OC1CC1 + CS(=O)(=O)c1cscc1O: ΔH -215.9 kJ/mol
  broken: C-C in CS(=O)(=O)c1cscc1C1CC1 493.2, O-O in OO 209.5
  formed: C-O in OC1CC1 429.6, C-O in CS(=O)(=O)c1cscc1O 489.0

C#CCCC(=O)Br + Br → BrBr + C#CCCC=O: ΔH 88.0 kJ/mol
  broken: Br-C in C#CCCC(=O)Br 290.5, Br-H in Br 364.7
  formed: Br-Br in BrBr 192.5, C-H in C#CCCC=O 374.7